Conformers, computed (gas phase, atoms numbered as in the SMILES, hydrogens last, from a machine-learned potential, ±0.1 kcal/mol)

N#C[C@@]1(N)C[C@@H](C(F)F)CCNCS1

| conformer | shape | ΔE (kcal/mol) |
| --- | --- | --- |
| 1 | C2-C3-N4-H15 -69°; C5-C6-C7-F8 -60° | 0.00 |
| 2 | C2-C3-N4-H15 70°; C5-C6-C7-F8 65° | 0.01 |
| 3 | C2-C3-N4-H15 -54°; C5-C6-C7-F8 57° | 0.10 |
| 4 | C2-C3-N4-H15 -53°; C5-C6-C7-F8 -56° | 1.54 |
| 5 | C2-C3-N4-H15 171°; C5-C6-C7-F8 -60° | 1.80 |

N#C[C@@]1(N)C[C@H](C(F)F)CCNCS1

| conformer | shape | ΔE (kcal/mol) |
| --- | --- | --- |
| 1 | C2-C3-N4-H15 58°; C5-C6-C7-F8 56° | 0.00 |
| 2 | C2-C3-N4-H15 66°; C5-C6-C7-F8 57° | 1.30 |
| 3 | C2-C3-N4-H15 180°; C5-C6-C7-F8 -58° | 1.41 |
| 4 | C2-C3-N4-H15 -67°; C5-C6-C7-F8 56° | 1.99 |
| 5 | C2-C3-N4-H15 -178°; C5-C6-C7-F8 61° | 2.02 |

C=C/C(=C/C(C)(C)C)C1CC1

| conformer | shape | ΔE (kcal/mol) |
| --- | --- | --- |
| 1 | C1-C2-C3-C4 169°; C3-C4-C5-C6 146°; C2-C3-C9-C10 -123° | 0.00 |
| 2 | C1-C2-C3-C4 -50°; C3-C4-C5-C6 70°; C2-C3-C9-C10 15° | 0.93 |
| 3 | C1-C2-C3-C4 37°; C3-C4-C5-C6 27°; C2-C3-C9-C10 -120° | 2.32 |